## Proton affinities of COc1ccnc(F)c1, calculated (isolated molecules, 298.15 K, machine-learned potential, ±0.5 kcal/mol)

ion formed: atom; proton affinity (kcal/mol)
COc1cc[nH+]c(F)c1: N; 219.3
C[OH+]c1ccnc(F)c1: O; 172.8